Calculated conformers (isolated molecules, atoms numbered as in the SMILES, hydrogens last, machine-learned potential, ±0.1 kcal/mol)

O=C(NCO)NCF:

| conformer | shape | ΔE (kcal/mol) |
| --- | --- | --- |
| 1 | O1-C2-N3-C4 -4°; C2-N3-C4-O5 -64°; N3-C4-O5-H12 67°; O1-C2-N6-C7 -174°; C2-N6-C7-F8 -74°; hydrogen bond O5-H···O1 2.25 Å | 0.00 |
| 2 | O1-C2-N3-C4 8°; C2-N3-C4-O5 65°; N3-C4-O5-H12 -69°; O1-C2-N6-C7 -15°; C2-N6-C7-F8 -88° | 0.49 |
| 3 | O1-C2-N3-C4 -160°; C2-N3-C4-O5 -73°; N3-C4-O5-H12 -55°; O1-C2-N6-C7 -10°; C2-N6-C7-F8 -83°; hydrogen bond N6-H···O5 2.15 Å | 1.76 |
| 4 | O1-C2-N3-C4 -4°; C2-N3-C4-O5 69°; N3-C4-O5-H12 -68°; O1-C2-N6-C7 -174°; C2-N6-C7-F8 -73°; hydrogen bond O5-H···O1 2.29 Å | 1.84 |
| 5 | O1-C2-N3-C4 -155°; C2-N3-C4-O5 -76°; N3-C4-O5-H12 -56°; O1-C2-N6-C7 11°; C2-N6-C7-F8 94°; hydrogen bond N6-H···O5 2.15 Å | 2.10 |

O=C(NCO)NCO:

| conformer | shape | ΔE (kcal/mol) |
| --- | --- | --- |
| 1 | O1-C2-N3-C4 -7°; C2-N3-C4-O5 -64°; N3-C4-O5-H12 68°; O1-C2-N6-C7 -6°; C2-N6-C7-O8 -64° | 0.00 |
| 2 | O1-C2-N3-C4 10°; C2-N3-C4-O5 64°; N3-C4-O5-H12 -70°; O1-C2-N6-C7 -10°; C2-N6-C7-O8 -64° | 1.31 |
| 3 | O1-C2-N3-C4 165°; C2-N3-C4-O5 73°; N3-C4-O5-H12 56°; O1-C2-N6-C7 6°; C2-N6-C7-O8 62°; hydrogen bond N6-H···O5 2.21 Å; hydrogen bond O8-H···O1 2.25 Å | 1.58 |
| 4 | O1-C2-N3-C4 1°; C2-N3-C4-O5 -67°; N3-C4-O5-H12 67°; O1-C2-N6-C7 156°; C2-N6-C7-O8 75°; hydrogen bond N3-H···O8 2.19 Å; hydrogen bond O5-H···O1 2.28 Å | 3.07 |

O=C(NCO)N[N+](=O)[O-]:

| conformer | shape | ΔE (kcal/mol) |
| --- | --- | --- |
| 1 | O1-C2-N3-C4 5°; C2-N3-C4-O5 66°; N3-C4-O5-H13 -71°; O1-C2-N6-N7 168°; C2-N6-N7-O8 -163°; hydrogen bond N3-H···O9 1.98 Å | 0.00 |
| 2 | O1-C2-N3-C4 -4°; C2-N3-C4-O5 -66°; N3-C4-O5-H13 71°; O1-C2-N6-N7 -180°; C2-N6-N7-O8 -3°; hydrogen bond N3-H···O8 1.97 Å | 0.06 |
| 3 | O1-C2-N3-C4 0°; C2-N3-C4-O5 -176°; N3-C4-O5-H13 -178°; O1-C2-N6-N7 180°; C2-N6-N7-O8 0°; hydrogen bond N3-H···O8 1.97 Å | 5.33 |
| 4 | O1-C2-N3-C4 -170°; C2-N3-C4-O5 -115°; N3-C4-O5-H13 68°; O1-C2-N6-N7 -114°; C2-N6-N7-O8 -33°; hydrogen bond O5-H···O8 2.09 Å | 5.55 |
| 5 | O1-C2-N3-C4 5°; C2-N3-C4-O5 67°; N3-C4-O5-H13 -71°; O1-C2-N6-N7 -4°; C2-N6-N7-O8 135° | 6.02 |

O=C(NCc1ccccc1)NOc1ccccc1:

| conformer | shape | ΔE (kcal/mol) |
| --- | --- | --- |
| 1 | O1-C2-N3-C4 -5°; C2-N3-C4-C5 -93°; N3-C4-C5-C6 69°; O1-C2-N11-O12 159°; C2-N11-O12-C13 116° | 0.00 |
| 2 | O1-C2-N3-C4 -11°; C2-N3-C4-C5 -90°; N3-C4-C5-C6 -106°; O1-C2-N11-O12 -159°; C2-N11-O12-C13 -111° | 0.03 |
| 3 | O1-C2-N3-C4 -9°; C2-N3-C4-C5 -95°; N3-C4-C5-C6 -111°; O1-C2-N11-O12 -160°; C2-N11-O12-C13 -114° | 0.04 |
| 4 | O1-C2-N3-C4 -13°; C2-N3-C4-C5 -88°; N3-C4-C5-C6 -101°; O1-C2-N11-O12 -161°; C2-N11-O12-C13 -110° | 0.05 |
| 5 | O1-C2-N3-C4 -12°; C2-N3-C4-C5 -84°; N3-C4-C5-C6 -95°; O1-C2-N11-O12 -158°; C2-N11-O12-C13 -111° | 0.16 |

O=C(NCl)N[C@H]1CO1:

| conformer | shape | ΔE (kcal/mol) |
| --- | --- | --- |
| 1 | O1-C2-N3-Cl4 -155°; O1-C2-N5-C6 -9°; C2-N5-C6-C7 179° | 0.00 |
| 2 | O1-C2-N3-Cl4 -14°; O1-C2-N5-C6 -160°; C2-N5-C6-C7 -144°; hydrogen bond N3-H···O8 2.22 Å | 2.22 |
| 3 | O1-C2-N3-Cl4 -132°; O1-C2-N5-C6 -163°; C2-N5-C6-C7 176° | 3.41 |
| 4 | O1-C2-N3-Cl4 12°; O1-C2-N5-C6 -8°; C2-N5-C6-C7 169° | 3.47 |
| 5 | O1-C2-N3-Cl4 -137°; O1-C2-N5-C6 -157°; C2-N5-C6-C7 42° | 3.84 |

O=C(NCl)NCCl:

| conformer | shape | ΔE (kcal/mol) |
| --- | --- | --- |
| 1 | O1-C2-N3-Cl4 156°; O1-C2-N5-C6 -11°; C2-N5-C6-Cl7 -89° | 0.00 |
| 2 | O1-C2-N3-Cl4 9°; O1-C2-N5-C6 179°; C2-N5-C6-Cl7 72° | 2.75 |
| 3 | O1-C2-N3-Cl4 -11°; O1-C2-N5-C6 19°; C2-N5-C6-Cl7 86° | 3.47 |
| 4 | O1-C2-N3-Cl4 -131°; O1-C2-N5-C6 -144°; C2-N5-C6-Cl7 74° | 4.17 |
| 5 | O1-C2-N3-Cl4 12°; O1-C2-N5-C6 148°; C2-N5-C6-Cl7 -70° | 5.40 |